Distorted molecules, computed positions (Å), relaxed positions (Å), forces (eV/Å, ±0.009) and work on the way back, half of force times distance (eV). Atoms in the order of the SMILES, hydrogens last

C#CC(=C)CO/C=C\c1ccc(N)cc1

| atom | x (Å) | y (Å) | z (Å) | x0 (Å) | y0 (Å) | z0 (Å) | Fx (eV/Å) | Fy (eV/Å) | Fz (eV/Å) | work (eV) |
| --- | --- | --- | --- | --- | --- | --- | --- | --- | --- | --- |
| C1 | -3.29 | 0.45 | 5.00 | -3.31 | 0.45 | 4.95 | 1.54 | -0.20 | -2.59 | 0.05 |
| C2 | -2.67 | 0.38 | 3.94 | -2.69 | 0.39 | 3.92 | -0.68 | 0.11 | 0.89 | 0.00 |
| C3 | -1.88 | 0.28 | 2.73 | -1.89 | 0.28 | 2.74 | -0.32 | 0.52 | -0.06 | 0.00 |
| C4 | -2.34 | 0.70 | 1.52 | -2.33 | 0.68 | 1.54 | 1.88 | -1.11 | 1.22 | 0.03 |
| C5 | -0.49 | -0.30 | 2.94 | -0.52 | -0.31 | 2.96 | -1.66 | -0.75 | 1.83 | 0.05 |
| O6 | 0.23 | -0.32 | 1.80 | 0.26 | -0.34 | 1.79 | 1.56 | 0.23 | -2.10 | 0.03 |
| C7 | 0.87 | 0.86 | 1.47 | 0.87 | 0.85 | 1.49 | 0.08 | 0.49 | 0.71 | 0.00 |
| C8 | 1.33 | 1.20 | 0.25 | 1.32 | 1.16 | 0.27 | -1.38 | -2.38 | 0.60 | 0.06 |
| C9 | 1.19 | 0.39 | -0.98 | 1.22 | 0.41 | -0.98 | 1.32 | 2.13 | -0.09 | 0.04 |
| C10 | 1.69 | 1.03 | -2.14 | 1.68 | 1.02 | -2.16 | -0.87 | -1.30 | 0.13 | 0.01 |
| C11 | 1.60 | 0.36 | -3.35 | 1.61 | 0.37 | -3.38 | 0.85 | 1.32 | -1.61 | 0.03 |
| C12 | 1.11 | -0.91 | -3.50 | 1.08 | -0.91 | -3.48 | -1.02 | -1.19 | 1.27 | 0.03 |
| N13 | 0.94 | -1.53 | -4.73 | 0.95 | -1.54 | -4.72 | 0.44 | 0.56 | -0.50 | 0.00 |
| C14 | 0.63 | -1.52 | -2.32 | 0.62 | -1.53 | -2.31 | -0.16 | -0.99 | -0.81 | 0.00 |
| C15 | 0.69 | -0.89 | -1.10 | 0.69 | -0.88 | -1.09 | -0.87 | -1.17 | 1.70 | 0.00 |
| H16 | -3.87 | 0.51 | 5.85 | -3.88 | 0.51 | 5.85 | -0.70 | 0.08 | 1.15 | 0.00 |
| H17 | -1.68 | 0.58 | 0.67 | -1.70 | 0.58 | 0.66 | -0.26 | 0.15 | -0.06 | 0.00 |
| H18 | -3.30 | 1.10 | 1.43 | -3.31 | 1.09 | 1.42 | -1.22 | 0.53 | -0.26 | 0.00 |
| H19 | 0.01 | 0.24 | 3.77 | 0.00 | 0.24 | 3.75 | -0.13 | -0.14 | -0.31 | 0.00 |
| H20 | -0.64 | -1.36 | 3.28 | -0.62 | -1.35 | 3.29 | 0.30 | 0.92 | -0.25 | 0.01 |
| H21 | 0.98 | 1.52 | 2.35 | 0.98 | 1.53 | 2.32 | 0.03 | -0.20 | -0.58 | 0.01 |
| H22 | 1.82 | 2.12 | 0.17 | 1.81 | 2.13 | 0.21 | 0.57 | 1.09 | -0.07 | 0.00 |
| H23 | 2.07 | 2.02 | -2.13 | 2.10 | 2.01 | -2.11 | 0.21 | 0.45 | 0.22 | 0.00 |
| H24 | 1.92 | 0.86 | -4.28 | 1.97 | 0.87 | -4.28 | 0.02 | -0.01 | 0.49 | 0.00 |
| H25 | 0.89 | -2.53 | -4.66 | 0.92 | -2.55 | -4.66 | -0.04 | -0.46 | 0.01 | 0.00 |
| H26 | 1.61 | -1.26 | -5.45 | 1.63 | -1.24 | -5.40 | -0.28 | -0.05 | 0.37 | 0.01 |
| H27 | 0.18 | -2.54 | -2.37 | 0.20 | -2.52 | -2.37 | 0.36 | 0.71 | -0.02 | 0.01 |
| H28 | 0.32 | -1.42 | -0.18 | 0.33 | -1.39 | -0.20 | 0.45 | 0.67 | -1.28 | 0.03 |

Sum of the work: 0.42 eV. Energy above the relaxed shape: 0.42 eV

NC(=O)[C@H]1C=C[C@@H](c2ccccc2)C=C1

| atom | x (Å) | y (Å) | z (Å) | x0 (Å) | y0 (Å) | z0 (Å) | Fx (eV/Å) | Fy (eV/Å) | Fz (eV/Å) | work (eV) |
| --- | --- | --- | --- | --- | --- | --- | --- | --- | --- | --- |
| N1 | -1.08 | -2.44 | -1.30 | -1.03 | -2.47 | -1.29 | 0.83 | -7.11 | 0.73 | 0.13 |
| C2 | -1.07 | -3.08 | -0.06 | -1.07 | -3.07 | -0.08 | -0.93 | 4.42 | -1.89 | 0.04 |
| O3 | -0.91 | -4.23 | 0.05 | -0.90 | -4.27 | 0.07 | 0.65 | -3.75 | 0.67 | 0.08 |
| C4 | -1.31 | -2.12 | 1.09 | -1.29 | -2.14 | 1.11 | 1.58 | -1.24 | 1.40 | 0.04 |
| C5 | 0.10 | -1.85 | 1.69 | 0.07 | -1.82 | 1.69 | -0.99 | 1.27 | -0.36 | 0.03 |
| C6 | 0.58 | -0.59 | 1.78 | 0.56 | -0.58 | 1.75 | -0.26 | -0.35 | -0.14 | 0.00 |
| C7 | -0.16 | 0.64 | 1.31 | -0.16 | 0.64 | 1.28 | -0.04 | -0.52 | -1.77 | 0.03 |
| C8 | 0.59 | 1.38 | 0.16 | 0.58 | 1.34 | 0.15 | 0.11 | -2.26 | -0.46 | 0.05 |
| C9 | 0.64 | 2.75 | 0.08 | 0.65 | 2.74 | 0.11 | -0.09 | 0.14 | 1.09 | 0.02 |
| C10 | 1.30 | 3.41 | -0.93 | 1.28 | 3.39 | -0.94 | 0.25 | -0.66 | -1.27 | 0.01 |
| C11 | 1.87 | 2.68 | -1.99 | 1.86 | 2.65 | -1.97 | -1.79 | -1.73 | 3.29 | 0.07 |
| C12 | 1.78 | 1.27 | -1.92 | 1.79 | 1.26 | -1.94 | 0.87 | 0.26 | -1.58 | 0.02 |
| C13 | 1.17 | 0.60 | -0.88 | 1.16 | 0.61 | -0.88 | -0.31 | 1.82 | 0.40 | 0.01 |
| C14 | -1.58 | 0.35 | 0.84 | -1.57 | 0.33 | 0.85 | 1.66 | -1.29 | 0.63 | 0.02 |
| C15 | -2.05 | -0.89 | 0.77 | -2.07 | -0.91 | 0.78 | -1.48 | 0.23 | -0.23 | 0.01 |
| H16 | -1.15 | -1.54 | -1.39 | -1.16 | -1.48 | -1.39 | -0.48 | 6.12 | -0.57 | 0.19 |
| H17 | -0.81 | -3.02 | -2.09 | -0.83 | -3.03 | -2.10 | -0.20 | 0.47 | 0.41 | 0.00 |
| H18 | -1.84 | -2.78 | 1.82 | -1.84 | -2.75 | 1.83 | 0.07 | 0.63 | -0.29 | 0.01 |
| H19 | 0.67 | -2.68 | 2.05 | 0.65 | -2.66 | 2.03 | 0.03 | -0.33 | 0.00 | 0.00 |
| H20 | 1.58 | -0.44 | 2.20 | 1.55 | -0.43 | 2.16 | -0.26 | 0.04 | -0.14 | 0.01 |
| H21 | -0.23 | 1.32 | 2.11 | -0.21 | 1.36 | 2.11 | 0.01 | 1.01 | 1.22 | 0.02 |
| H22 | 0.20 | 3.28 | 0.90 | 0.21 | 3.31 | 0.92 | -0.12 | 0.44 | 0.08 | 0.01 |
| H23 | 1.33 | 4.48 | -0.95 | 1.33 | 4.47 | -0.95 | 0.05 | 0.59 | 0.06 | 0.00 |
| H24 | 2.33 | 3.18 | -2.74 | 2.36 | 3.15 | -2.78 | 1.32 | 1.09 | -2.18 | 0.05 |
| H25 | 2.24 | 0.71 | -2.77 | 2.25 | 0.68 | -2.73 | -0.50 | 0.33 | 0.94 | 0.01 |
| H26 | 1.12 | -0.47 | -0.88 | 1.12 | -0.47 | -0.86 | -0.01 | -0.66 | 0.15 | 0.00 |
| H27 | -2.19 | 1.17 | 0.57 | -2.19 | 1.18 | 0.59 | -0.65 | 0.98 | -0.25 | 0.00 |
| H28 | -3.11 | -1.03 | 0.47 | -3.10 | -1.05 | 0.46 | 0.68 | 0.05 | 0.06 | 0.00 |

Sum of the work: 0.85 eV. Energy above the relaxed shape: 0.82 eV

O=C(O)CC(=S)COc1ccccc1

| atom | x (Å) | y (Å) | z (Å) | x0 (Å) | y0 (Å) | z0 (Å) | Fx (eV/Å) | Fy (eV/Å) | Fz (eV/Å) | work (eV) |
| --- | --- | --- | --- | --- | --- | --- | --- | --- | --- | --- |
| O1 | -3.05 | -0.76 | -1.86 | -3.01 | -0.69 | -1.86 | -5.36 | 4.52 | -19.33 | 0.05 |
| C2 | -2.79 | -0.96 | -0.87 | -2.72 | -0.99 | -0.74 | 7.33 | -7.17 | 23.02 | 1.86 |
| O3 | -3.53 | -0.91 | 0.35 | -3.55 | -0.82 | 0.31 | -2.43 | 2.44 | -2.82 | 0.19 |
| C4 | -1.39 | -1.66 | -0.14 | -1.42 | -1.63 | -0.30 | -2.04 | 1.33 | -11.83 | 1.00 |
| C5 | -0.43 | -1.61 | -1.40 | -0.39 | -1.63 | -1.39 | -0.63 | 4.05 | 3.43 | -0.04 |
| S6 | 0.25 | -2.91 | -1.85 | 0.28 | -2.99 | -1.95 | 1.75 | -3.45 | -1.87 | 0.26 |
| C7 | -0.04 | -0.22 | -1.99 | -0.03 | -0.28 | -1.97 | 1.55 | 0.16 | -0.59 | 0.00 |
| O8 | -0.24 | 0.95 | -1.18 | -0.24 | 0.78 | -1.06 | 1.88 | -2.82 | 1.74 | 0.34 |
| C9 | 0.66 | 0.90 | 0.02 | 0.65 | 0.91 | -0.03 | -8.35 | 7.12 | -2.03 | 0.13 |
| C10 | 0.24 | 2.01 | 0.81 | 0.40 | 1.97 | 0.84 | 12.65 | -8.79 | 4.55 | 1.26 |
| C11 | 1.21 | 2.22 | 1.94 | 1.24 | 2.19 | 1.92 | -1.97 | 0.72 | -1.39 | -0.03 |
| C12 | 2.29 | 1.37 | 2.21 | 2.33 | 1.35 | 2.15 | -1.67 | -1.27 | -5.71 | 0.15 |
| C13 | 2.65 | 0.37 | 1.20 | 2.57 | 0.30 | 1.28 | -4.64 | 5.06 | 3.69 | 0.16 |
| C14 | 1.65 | 0.17 | 0.32 | 1.74 | 0.07 | 0.18 | 4.67 | -6.68 | -4.59 | 0.87 |
| H15 | -4.32 | -0.37 | 0.01 | -4.36 | -0.44 | -0.04 | 0.94 | -1.15 | 1.40 | -0.01 |
| H16 | -1.40 | -2.61 | 0.06 | -1.63 | -2.65 | 0.03 | -0.98 | -5.01 | 1.64 | 0.19 |
| H17 | -1.16 | -1.04 | 0.50 | -1.05 | -1.07 | 0.57 | 2.29 | 5.62 | 6.37 | 0.26 |
| H18 | 1.08 | -0.19 | -2.39 | 0.99 | -0.30 | -2.35 | -2.41 | -0.54 | 0.75 | 0.15 |
| H19 | -0.71 | -0.11 | -2.83 | -0.71 | -0.10 | -2.79 | -0.03 | 0.28 | -0.46 | -0.01 |
| H20 | -0.37 | 2.65 | 0.69 | -0.45 | 2.61 | 0.65 | -8.24 | 7.76 | -2.16 | 0.22 |
| H21 | 1.06 | 3.16 | 2.50 | 1.04 | 3.01 | 2.60 | 0.04 | -1.07 | 0.01 | 0.08 |
| H22 | 2.84 | 1.41 | 3.02 | 2.98 | 1.52 | 2.99 | 2.61 | 0.81 | 3.87 | 0.17 |
| H23 | 3.24 | -0.38 | 1.44 | 3.41 | -0.36 | 1.44 | 3.57 | -3.31 | 0.84 | 0.27 |
| H24 | 1.88 | -0.69 | -0.45 | 1.95 | -0.76 | -0.48 | -0.54 | 1.41 | 1.48 | -0.09 |

Sum of the work: 7.42 eV. Energy above the relaxed shape: 7.26 eV

COC[C@@H]1CC[C@@H]1OC(C)=O

| atom | x (Å) | y (Å) | z (Å) | x0 (Å) | y0 (Å) | z0 (Å) | Fx (eV/Å) | Fy (eV/Å) | Fz (eV/Å) | work (eV) |
| --- | --- | --- | --- | --- | --- | --- | --- | --- | --- | --- |
| C1 | -0.77 | 2.36 | 0.85 | -0.77 | 2.36 | 0.85 | 0.02 | -0.07 | 0.06 | 0.00 |
| O2 | -0.46 | 1.07 | 1.33 | -0.46 | 1.07 | 1.33 | -0.01 | 0.14 | 0.28 | 0.00 |
| C3 | -1.28 | 0.06 | 0.77 | -1.28 | 0.06 | 0.77 | 0.75 | 0.89 | 0.34 | 0.00 |
| C4 | -1.05 | -0.21 | -0.70 | -1.05 | -0.21 | -0.70 | 1.05 | 1.10 | 2.29 | 0.00 |
| C5 | -1.68 | -1.52 | -0.83 | -1.77 | -1.51 | -1.14 | -3.50 | 0.09 | -9.43 | 1.62 |
| C6 | -0.44 | -2.28 | -0.96 | -0.44 | -2.28 | -0.96 | 1.84 | -0.92 | 2.15 | 0.00 |
| C7 | 0.27 | -0.93 | -1.01 | 0.27 | -0.93 | -1.01 | 0.66 | 0.22 | -0.25 | 0.00 |
| O8 | 1.33 | -0.81 | -0.07 | 1.33 | -0.81 | -0.07 | 0.00 | -0.03 | -0.01 | 0.00 |
| C9 | 1.95 | 0.39 | -0.07 | 1.95 | 0.39 | -0.07 | 0.00 | 0.03 | -0.02 | 0.00 |
| C10 | 2.91 | 0.50 | 1.06 | 2.91 | 0.50 | 1.06 | -0.02 | 0.02 | 0.00 | 0.00 |
| O11 | 1.72 | 1.25 | -0.89 | 1.72 | 1.25 | -0.89 | -0.01 | -0.01 | 0.01 | 0.00 |
| H12 | -0.46 | 2.49 | -0.19 | -0.46 | 2.49 | -0.19 | 0.01 | 0.00 | -0.03 | 0.00 |
| H13 | -1.84 | 2.56 | 0.94 | -1.84 | 2.56 | 0.94 | -0.02 | 0.02 | 0.00 | 0.00 |
| H14 | -0.22 | 3.06 | 1.46 | -0.22 | 3.06 | 1.46 | 0.00 | 0.02 | -0.01 | 0.00 |
| H15 | -1.07 | -0.84 | 1.35 | -1.07 | -0.84 | 1.35 | 0.03 | 0.01 | 0.01 | 0.00 |
| H16 | -2.34 | 0.31 | 0.92 | -2.34 | 0.31 | 0.92 | -0.03 | -0.03 | -0.05 | 0.00 |
| H17 | -1.25 | 0.68 | -1.30 | -1.25 | 0.68 | -1.30 | -0.41 | -0.38 | -0.19 | 0.00 |
| H18 | -2.09 | -1.48 | -2.18 | -2.09 | -1.48 | -2.18 | 0.77 | -0.16 | 3.17 | 0.00 |
| H19 | -2.61 | -1.83 | -0.53 | -2.61 | -1.83 | -0.53 | -1.56 | -0.65 | 1.69 | 0.00 |
| H20 | -0.17 | -3.02 | -1.70 | -0.17 | -3.02 | -1.70 | -0.60 | 0.13 | -0.10 | 0.00 |
| H21 | -0.36 | -2.72 | 0.03 | -0.36 | -2.72 | 0.03 | 1.06 | -0.39 | 0.10 | 0.00 |
| H22 | 0.64 | -0.68 | -2.01 | 0.64 | -0.68 | -2.01 | -0.02 | -0.01 | 0.02 | 0.00 |
| H23 | 2.34 | 0.57 | 1.99 | 2.34 | 0.57 | 1.99 | 0.00 | 0.00 | 0.00 | 0.00 |
| H24 | 3.54 | -0.38 | 1.12 | 3.54 | -0.38 | 1.12 | 0.01 | -0.02 | 0.01 | 0.00 |
| H25 | 3.52 | 1.39 | 0.94 | 3.52 | 1.39 | 0.94 | 0.00 | 0.00 | 0.00 | 0.00 |

Sum of the work: 1.62 eV. Energy above the relaxed shape: 2.04 eV